# Calculated bond lengths and angles (isolated molecules, atoms numbered as in the SMILES, hydrogens last)

## CCOCCOc1cc(C(N)(F)F)ccc1C#N

| bond | length (Å) |
| --- | --- |
| C1-C2 | 1.508 |
| C2-O3 | 1.426 |
| O3-C4 | 1.405 |
| C4-C5 | 1.510 |
| C5-O6 | 1.425 |
| O6-C7 | 1.345 |
| C7:C8 | 1.389 |
| C8:C9 | 1.394 |
| C9-C10 | 1.509 |
| C10-N11 | 1.407 |
| C10-F12 | 1.374 |
| C10-F13 | 1.361 |
| C9:C14 | 1.388 |
| C14:C15 | 1.389 |
| C15:C16 | 1.391 |
| C16-C17 | 1.432 |
| C17#N18 | 1.158 |
| C16:C7 | 1.406 |
| C1-H19 | 1.088 |
| C1-H20 | 1.089 |
| C1-H21 | 1.088 |
| C2-H22 | 1.095 |
| C2-H23 | 1.091 |
| C4-H24 | 1.094 |
| C4-H25 | 1.091 |
| C5-H26 | 1.094 |
| C5-H27 | 1.092 |
| C8-H28 | 1.078 |
| N11-H29 | 1.011 |
| N11-H30 | 1.009 |
| C14-H31 | 1.078 |
| C15-H32 | 1.080 |

| angle | value (degrees) |
| --- | --- |
| C1-C2-O3 | 107.7 |
| C2-O3-C4 | 114.2 |
| O3-C4-C5 | 112.9 |
| C4-C5-O6 | 108.0 |
| C5-O6-C7 | 118.1 |
| O6-C7-C8 | 124.9 |
| O6-C7-C16 | 115.7 |
| C8-C7-C16 | 119.3 |
| C7-C8-C9 | 119.6 |
| C8-C9-C10 | 117.5 |
| C8-C9-C14 | 121.3 |
| C10-C9-C14 | 121.2 |
| C9-C10-N11 | 112.6 |
| C9-C10-F12 | 109.5 |

## NC[C@H]1CCC[C@H](NC(=O)c2ccnc3c2CCN3)C1

| bond | length (Å) |
| --- | --- |
| N1-C2 | 1.461 |
| C2-C3 | 1.530 |
| C3-C4 | 1.532 |
| C4-C5 | 1.531 |
| C5-C6 | 1.528 |
| C6-C7 | 1.519 |
| C7-N8 | 1.453 |
| N8-C9 | 1.353 |
| C9=O10 | 1.224 |
| C9-C11 | 1.498 |
| C11:C12 | 1.405 |
| C12:C13 | 1.381 |
| C13:N14 | 1.349 |
| N14:C15 | 1.318 |
| C15:C16 | 1.408 |
| C16-C17 | 1.509 |
| C17-C18 | 1.539 |
| C18-N19 | 1.464 |
| C7-C20 | 1.524 |
| C20-C3 | 1.527 |
| C16:C11 | 1.380 |
| N19-C15 | 1.386 |
| N1-H21 | 1.010 |
| N1-H22 | 1.014 |
| C2-H23 | 1.091 |
| C2-H24 | 1.096 |
| C3-H25 | 1.092 |
| C4-H26 | 1.094 |
| C4-H27 | 1.093 |
| C5-H28 | 1.091 |
| C5-H29 | 1.092 |
| C6-H30 | 1.092 |
| C6-H31 | 1.096 |
| C7-H32 | 1.093 |
| N8-H33 | 1.004 |
| C12-H34 | 1.079 |
| C13-H35 | 1.082 |
| C17-H36 | 1.095 |
| C17-H37 | 1.088 |
| C18-H38 | 1.087 |
| C18-H39 | 1.095 |
| N19-H40 | 1.007 |
| C20-H41 | 1.088 |
| C20-H42 | 1.095 |

| angle | value (degrees) |
| --- | --- |
| N1-C2-C3 | 111.0 |
| C2-C3-C4 | 111.9 |
| C2-C3-C20 | 112.0 |
| C4-C3-C20 | 109.4 |
| C3-C4-C5 | 113.2 |
| C4-C5-C6 | 112.1 |
| C5-C6-C7 | 109.9 |
| C6-C7-N8 | 111.1 |
| C6-C7-C20 | 109.9 |
| N8-C7-C20 | 111.2 |
| C7-N8-C9 | 120.3 |
| N8-C9-O10 | 122.2 |
| N8-C9-C11 | 116.4 |
| O10-C9-C11 | 121.4 |

## NC[C@H]1CCC[C@@H](NC(=O)c2ccnc3c2CCN3)C1

| bond | length (Å) |
| --- | --- |
| N1-C2 | 1.464 |
| C2-C3 | 1.526 |
| C3-C4 | 1.526 |
| C4-C5 | 1.525 |
| C5-C6 | 1.524 |
| C6-C7 | 1.525 |
| C7-N8 | 1.453 |
| N8-C9 | 1.353 |
| C9=O10 | 1.223 |
| C9-C11 | 1.498 |
| C11:C12 | 1.410 |
| C12:C13 | 1.382 |
| C13:N14 | 1.346 |
| N14:C15 | 1.321 |
| C15:C16 | 1.409 |
| C16-C17 | 1.504 |
| C17-C18 | 1.541 |
| C18-N19 | 1.466 |
| C7-C20 | 1.521 |
| C20-C3 | 1.528 |
| C16:C11 | 1.376 |
| N19-C15 | 1.379 |
| N1-H21 | 1.010 |
| N1-H22 | 1.011 |
| C2-H23 | 1.091 |
| C2-H24 | 1.097 |
| C3-H25 | 1.097 |
| C4-H26 | 1.092 |
| C4-H27 | 1.092 |
| C5-H28 | 1.091 |
| C5-H29 | 1.094 |
| C6-H30 | 1.090 |
| C6-H31 | 1.095 |
| C7-H32 | 1.093 |
| N8-H33 | 1.004 |
| C12-H34 | 1.081 |
| C13-H35 | 1.082 |
| C17-H36 | 1.092 |
| C17-H37 | 1.085 |
| C18-H38 | 1.087 |
| C18-H39 | 1.094 |
| N19-H40 | 1.006 |
| C20-H41 | 1.094 |
| C20-H42 | 1.096 |

| angle | value (degrees) |
| --- | --- |
| N1-C2-C3 | 111.8 |
| C2-C3-C4 | 112.3 |
| C2-C3-C20 | 111.4 |
| C4-C3-C20 | 110.5 |
| C3-C4-C5 | 111.4 |
| C4-C5-C6 | 111.0 |
| C5-C6-C7 | 110.7 |
| C6-C7-N8 | 111.4 |
| C6-C7-C20 | 110.9 |
| N8-C7-C20 | 109.6 |
| C7-N8-C9 | 122.0 |
| N8-C9-O10 | 122.6 |
| N8-C9-C11 | 115.5 |
| O10-C9-C11 | 121.9 |

## COc1ncnnc1C(=O)O

| bond | length (Å) |
| --- | --- |
| C1-O2 | 1.436 |
| O2-C3 | 1.314 |
| C3:N4 | 1.317 |
| N4:C5 | 1.339 |
| C5:N6 | 1.323 |
| N6:N7 | 1.335 |
| N7:C8 | 1.317 |
| C8-C9 | 1.507 |
| C9=O10 | 1.197 |
| C9-O11 | 1.335 |
| C8:C3 | 1.421 |
| C1-H12 | 1.086 |
| C1-H13 | 1.086 |
| C1-H14 | 1.083 |
| C5-H15 | 1.081 |
| O11-H16 | 0.973 |

| angle | value (degrees) |
| --- | --- |
| C1-O2-C3 | 116.5 |
| O2-C3-N4 | 120.8 |
| O2-C3-C8 | 119.6 |
| N4-C3-C8 | 119.5 |
| C3-N4-C5 | 115.8 |
| N4-C5-N6 | 127.4 |
| C5-N6-N7 | 116.1 |
| N6-N7-C8 | 121.3 |
| N7-C8-C9 | 115.0 |
| N7-C8-C3 | 119.9 |
| C9-C8-C3 | 125.2 |
| C8-C9-O10 | 123.8 |
| C8-C9-O11 | 113.1 |
| O10-C9-O11 | 123.1 |